# Electron affinities of radicals, computed (gas phase, 298.15 K, machine-learned potential, ±0.02 eV)

radical: anion; electron affinity (eV)
N#Cc1nc(C([NH])=O)c[nH]1: N#Cc1nc(C([NH-])=O)c[nH]1; 3.225
N#CC1=NC(C(N)=O)=C[N]1: N#Cc1nc(C(N)=O)c[n-]1; 3.983